# Conformers, calculated (isolated molecules, atoms numbered as in the SMILES, hydrogens last, ±0.1 kcal/mol)

## CP(C)[C@@]1(C)Cc2cncc(Cl)c2C1

conformer  shape              ΔE (kcal/mol)
1          C1-P2-C4-C5 52°    0.00
2          C1-P2-C4-C5 170°   0.02
3          C1-P2-C4-C5 -69°   0.25
4          C1-P2-C4-C5 174°   0.31
5          C1-P2-C4-C5 -176°  0.42

## OCC[C@@H]1N[C@@H]1S

conformer  shape                                                                     ΔE (kcal/mol)
1          H8-O1-C2-C3 179°; O1-C2-C3-C4 -62°; C2-C3-C4-N5 -76°; N5-C6-S7-H16 -161°  0.00
2          H8-O1-C2-C3 -177°; O1-C2-C3-C4 62°; C2-C3-C4-N5 159°; N5-C6-S7-H16 81°    0.34
3          H8-O1-C2-C3 69°; O1-C2-C3-C4 61°; C2-C3-C4-N5 158°; N5-C6-S7-H16 -163°    0.70
4          H8-O1-C2-C3 -176°; O1-C2-C3-C4 62°; C2-C3-C4-N5 156°; N5-C6-S7-H16 -2°    0.72
5          H8-O1-C2-C3 177°; O1-C2-C3-C4 174°; C2-C3-C4-N5 158°; N5-C6-S7-H16 80°    0.80

## CS(=O)(=O)/C=C/C=C/C=C\C(=O)O

conformer  shape                                                                                               ΔE (kcal/mol)
1          C1-S2-C5-C6 112°; C5-C6-C7-C8 179°; C7-C8-C9-C10 179°; C9-C10-C11-O12 1°; C10-C11-O13-H23 -180°     0.00
2          C1-S2-C5-C6 -114°; C5-C6-C7-C8 179°; C7-C8-C9-C10 179°; C9-C10-C11-O12 1°; C10-C11-O13-H23 180°     0.01
3          C1-S2-C5-C6 112°; C5-C6-C7-C8 -180°; C7-C8-C9-C10 180°; C9-C10-C11-O12 -178°; C10-C11-O13-H23 180°  1.40
4          C1-S2-C5-C6 114°; C5-C6-C7-C8 22°; C7-C8-C9-C10 180°; C9-C10-C11-O12 0°; C10-C11-O13-H23 180°       2.45

## CS(=O)(=O)/C=C/C=C\C=C\C(=O)O

conformer  shape                                                                                               ΔE (kcal/mol)
1          C1-S2-C5-C6 -112°; C5-C6-C7-C8 -179°; C7-C8-C9-C10 179°; C9-C10-C11-O12 0°; C10-C11-O13-H23 180°    0.00
2          C1-S2-C5-C6 114°; C5-C6-C7-C8 179°; C7-C8-C9-C10 -178°; C9-C10-C11-O12 -179°; C10-C11-O13-H23 180°  0.14

## CO[C@@H]1CCC[C@H](C(=O)O)N1

conformer  shape                                                                                               ΔE (kcal/mol)
1          C1-O2-C3-C4 -162°; C6-C7-C8-O9 -172°; C7-C8-O10-H23 178°; O2 on C3 axial; C8 on C7 axial            0.00
2          C1-O2-C3-C4 57°; C6-C7-C8-O9 -141°; C7-C8-O10-H23 177°; O2 on C3 equatorial; C8 on C7 equatorial    2.84
3          C1-O2-C3-C4 -173°; C6-C7-C8-O9 -143°; C7-C8-O10-H23 177°; O2 on C3 equatorial; C8 on C7 equatorial  2.87
4          C1-O2-C3-C4 55°; C6-C7-C8-O9 13°; C7-C8-O10-H23 -179°; O2 on C3 equatorial; C8 on C7 equatorial     3.05
5          C1-O2-C3-C4 -78°; C6-C7-C8-O9 14°; C7-C8-O10-H23 -179°; O2 on C3 equatorial; C8 on C7 equatorial    3.69

## C#C[C@@]1([C@@H](F)CO)C[C@@](Cl)(/C(F)=C\[N+](=O)[O-])[C@](N)(OC)C[C@@]1(C)S

conformer  shape                                                                                                                                                                                                                                                                                             ΔE (kcal/mol)
1          C2-C3-C4-F5 -70°; C3-C4-C6-O7 178°; C4-C6-O7-H29 61°; C8-C9-C11-F12 110°; C11-C13-N14-O15 -140°; C2 on C3 axial; C4 on C3 equatorial; Cl10 on C9 equatorial; C11 on C9 axial; N18 on C17 equatorial; O19 on C17 axial; C23 on C22 axial; S24 on C22 equatorial                                    0.00
2          C2-C3-C4-F5 34°; C3-C4-C6-O7 174°; C4-C6-O7-H29 59°; C8-C9-C11-F12 111°; C11-C13-N14-O15 -142°; C2 on C3 axial; C4 on C3 equatorial; Cl10 on C9 equatorial; C11 on C9 axial; N18 on C17 equatorial; O19 on C17 axial; C23 on C22 axial; S24 on C22 equatorial                                     1.44
3          C2-C3-C4-F5 -46°; C3-C4-C6-O7 -48°; C4-C6-O7-H29 -44°; C8-C9-C11-F12 -26°; C11-C13-N14-O15 -91°; C2 on C3 equatorial; C4 on C3 axial; Cl10 on C9 axial; C11 on C9 equatorial; N18 on C17 axial; O19 on C17 equatorial; C23 on C22 equatorial; S24 on C22 axial; hydrogen bond N18-H···O15 2.17 Å  2.34
4          C2-C3-C4-F5 34°; C3-C4-C6-O7 162°; C4-C6-O7-H29 162°; C8-C9-C11-F12 110°; C11-C13-N14-O15 42°; C2 on C3 axial; C4 on C3 equatorial; Cl10 on C9 equatorial; C11 on C9 axial; N18 on C17 equatorial; O19 on C17 axial; C23 on C22 axial; S24 on C22 equatorial                                      3.78
5          C2-C3-C4-F5 37°; C3-C4-C6-O7 -73°; C4-C6-O7-H29 -53°; C8-C9-C11-F12 111°; C11-C13-N14-O15 43°; C2 on C3 axial; C4 on C3 equatorial; Cl10 on C9 equatorial; C11 on C9 axial; N18 on C17 equatorial; O19 on C17 axial; C23 on C22 axial; S24 on C22 equatorial                                      3.92